Heats of reaction, calculated (gas phase, 298.15 K, ±3 kJ/mol)

| reaction | heat of reaction (kJ/mol) |
| --- | --- |
| COC=CO[Si](C)(C)C + O -> COCC(O)O[Si](C)(C)C | -67.6 |
| C=CCCC(=O)CC#N + NO -> C=CCCC(CC#N)=NO + O | -47.9 |
| NCC1CCCCC1c1ccccc1 + O[N+](=O)[O-] -> NCC1CCCCC1c1ccc([N+](=O)[O-])cc1 + O | -120.4 |
| CN(C)c1nc2ccc(CN)cc2[nH]1 + ClCl -> CN(C)c1nc2c(Cl)cc(CN)cc2[nH]1 + Cl | -121.8 |